**Calculated enthalpies of isomers (isolated molecules, 298.15 K)**

**C11H12FN9O2 (±0.3 kcal/mol)**

| isomer | relative enthalpy (kcal/mol) |
| --- | --- |
| NNCN(/C=N/c1cnco1)c1nnc2oncc2c1[C@H](N)F | 0.0 |
| NNCN(/C=N\c1cnco1)c1nnc2oncc2c1[C@H](N)F | 6.4 |

**C8H15FO2 (±0.5 kcal/mol)**

| isomer | relative enthalpy (kcal/mol) |
| --- | --- |
| CC(C)(C)[C@H](O)C(=O)CCF | 17.8 |
| CC(=O)O[C@H](F)CC(C)(C)C | 0.0 |

**C5H6F2N4O2S (±0.6 kcal/mol)**

| isomer | relative enthalpy (kcal/mol) |
| --- | --- |
| Nc1ncnc(C(F)F)c1S(N)(=O)=O | 0.0 |
| NCOc1nnc(C(F)(F)/C=N/O)s1 | 63.6 |

**C7H12O3 (±0.2 kcal/mol)**

| isomer | relative enthalpy (kcal/mol) |
| --- | --- |
| C=C[C@](O)(C[C@H]1CO1)OC | 0.0 |
| C=C[C@](O)(C[C@@H]1CO1)OC | 0.8 |

**C13H22OS (±0.2 kcal/mol)**

| isomer | relative enthalpy (kcal/mol) |
| --- | --- |
| C1CC[C@H]2C[C@@H]3COCC[C@@H]3SC[C@@H]2C1 | 2.0 |
| C1CC[C@H]2C[C@H]3COCC[C@H]3SC[C@@H]2C1 | 6.5 |
| C1CC[C@H]2C[C@H]3COCC[C@@H]3SC[C@@H]2C1 | 0.0 |
| C1CC[C@H]2C[C@@H]3COCC[C@H]3SC[C@@H]2C1 | 2.3 |

**C6H11NOS (±0.19 kcal/mol)**

| isomer | relative enthalpy (kcal/mol) |
| --- | --- |
| NCC/C=C/C(=O)CS | 0.0 |
| NCC/C=C\C(=O)CS | 1.4 |

**C4H6O2S (±0.17 kcal/mol)**

| isomer | relative enthalpy (kcal/mol) |
| --- | --- |
| CS/C=C/C(=O)O | 0.0 |
| CS/C=C\C(=O)O | 0.1 |

**C10H12OS (±0.2 kcal/mol)**

| isomer | relative enthalpy (kcal/mol) |
| --- | --- |
| C=CCOC/C=C\c1cccs1 | 1.4 |
| C=CCOC/C=C/c1cccs1 | 0.0 |